**Tautomeric equilibria (computed, isolated molecules, 298.15 K, from a machine-learned potential, ±3 kJ/mol)**

tautomer A	tautomer B	ΔH (A to B) (kJ/mol)	ΔG (A to B) (kJ/mol)
CC(=O)Oc1cc(-c2ccccc2)ccn1	C=C(O)Oc1cc(-c2ccccc2)ccn1	86.4	91.2